# Conformers, calculated (gas phase, atoms numbered as in the SMILES, hydrogens last, ±0.1 kcal/mol)

## C1=C(Oc2ccccc2)CCC1

{"conformer": "1", "shape": "C1-C2-O3-C4 3°; C2-O3-C4-C5 -108°", "energy_above_the_lowest_kcal_per_mol": 0.00}
{"conformer": "2", "shape": "C1-C2-O3-C4 -126°; C2-O3-C4-C5 -153°", "energy_above_the_lowest_kcal_per_mol": 1.15}

## C1=C(c2ccccc2)[C@H](C2CC2)CC1

{"conformer": "1", "shape": "C1-C2-C3-C4 150°; C2-C9-C10-C11 161°", "energy_above_the_lowest_kcal_per_mol": 0.00}
{"conformer": "2", "shape": "C1-C2-C3-C4 -24°; C2-C9-C10-C11 -41°", "energy_above_the_lowest_kcal_per_mol": 0.29}
{"conformer": "3", "shape": "C1-C2-C3-C4 -23°; C2-C9-C10-C11 -162°", "energy_above_the_lowest_kcal_per_mol": 0.70}
{"conformer": "4", "shape": "C1-C2-C3-C4 -162°; C2-C9-C10-C11 180°", "energy_above_the_lowest_kcal_per_mol": 0.93}

## C1=C(c2ccccc2)[C@H](c2ccco2)CC1

{"conformer": "1", "shape": "C1-C2-C3-C4 13°; C2-C9-C10-C11 -15°", "energy_above_the_lowest_kcal_per_mol": 0.00}
{"conformer": "2", "shape": "C1-C2-C3-C4 -30°; C2-C9-C10-C11 130°", "energy_above_the_lowest_kcal_per_mol": 0.71}
{"conformer": "3", "shape": "C1-C2-C3-C4 -160°; C2-C9-C10-C11 132°", "energy_above_the_lowest_kcal_per_mol": 0.90}
{"conformer": "4", "shape": "C1-C2-C3-C4 -172°; C2-C9-C10-C11 129°", "energy_above_the_lowest_kcal_per_mol": 0.92}

## C1=C(c2ccco2)[C@H](Oc2ccccc2)CC1

{"conformer": "1", "shape": "C1-C2-C3-C4 -175°; C2-C8-O9-C10 166°; C8-O9-C10-C11 5°", "energy_above_the_lowest_kcal_per_mol": 0.00}
{"conformer": "2", "shape": "C1-C2-C3-C4 -172°; C2-C8-O9-C10 -63°; C8-O9-C10-C11 -101°", "energy_above_the_lowest_kcal_per_mol": 1.72}
{"conformer": "3", "shape": "C1-C2-C3-C4 -180°; C2-C8-O9-C10 -59°; C8-O9-C10-C11 8°", "energy_above_the_lowest_kcal_per_mol": 2.15}

## C1=C(c2cccs2)[C@H](Cc2ccccc2)CC1

{"conformer": "1", "shape": "C1-C2-C3-C4 171°; C2-C8-C9-C10 -62°; C8-C9-C10-C11 -98°", "energy_above_the_lowest_kcal_per_mol": 0.00}
{"conformer": "2", "shape": "C1-C2-C3-C4 170°; C2-C8-C9-C10 -60°; C8-C9-C10-C11 -96°", "energy_above_the_lowest_kcal_per_mol": 0.02}
{"conformer": "3", "shape": "C1-C2-C3-C4 -20°; C2-C8-C9-C10 -62°; C8-C9-C10-C11 -98°", "energy_above_the_lowest_kcal_per_mol": 0.80}
{"conformer": "4", "shape": "C1-C2-C3-C4 163°; C2-C8-C9-C10 65°; C8-C9-C10-C11 80°", "energy_above_the_lowest_kcal_per_mol": 0.95}
{"conformer": "5", "shape": "C1-C2-C3-C4 172°; C2-C8-C9-C10 176°; C8-C9-C10-C11 -74°", "energy_above_the_lowest_kcal_per_mol": 0.96}

## C1=C(c2cccs2)[C@H](c2cccs2)CC1

{"conformer": "1", "shape": "C1-C2-C3-C4 -172°; C2-C8-C9-C10 144°", "energy_above_the_lowest_kcal_per_mol": 0.00}
{"conformer": "2", "shape": "C1-C2-C3-C4 -172°; C2-C8-C9-C10 -28°", "energy_above_the_lowest_kcal_per_mol": 0.11}
{"conformer": "3", "shape": "C1-C2-C3-C4 165°; C2-C8-C9-C10 133°", "energy_above_the_lowest_kcal_per_mol": 0.61}
{"conformer": "4", "shape": "C1-C2-C3-C4 3°; C2-C8-C9-C10 -30°", "energy_above_the_lowest_kcal_per_mol": 1.28}
{"conformer": "5", "shape": "C1-C2-C3-C4 -25°; C2-C8-C9-C10 132°", "energy_above_the_lowest_kcal_per_mol": 1.58}